Relaxed molecules: calculated positions (Å); atoms in no particular order

Positions:
C1 -1.053 -1.334 -1.248
H2 0.488 2.038 0.117
H3 2.102 -1.041 1.413
H4 1.620 1.824 -1.243
C5 0.890 -0.068 -0.234
H6 1.459 -0.647 -0.960
C7 -2.667 -0.074 0.404
H8 0.818 0.081 1.932
H9 -0.397 -1.854 -1.930
N10 -3.253 -0.934 -0.416
C11 1.295 1.428 -0.284
H12 2.516 1.877 1.568
C13 2.360 1.132 0.793
Br14 -3.821 0.837 1.591
H15 3.318 0.876 0.343
N16 -1.386 0.233 0.503
C17 1.558 -0.133 1.163
H18 -2.871 -2.272 -1.929
C19 -2.419 -1.564 -1.247
C20 -0.558 -0.407 -0.336

Bonds of each atom but hydrogen, with their lengths:
C1: H9 1.080, C19 1.385, C20 1.391
C5: H6 1.089, C11 1.551, C17 1.550, C20 1.491
C7: N10 1.325, Br14 1.890, N16 1.321
N10: C7 1.325, C19 1.335
C11: H2 1.088, H4 1.087, C5 1.551, C13 1.543
C13: C11 1.543, H12 1.086, H15 1.089, C17 1.543
Br14: C7 1.890
N16: C7 1.321, C20 1.341
C17: H3 1.088, C5 1.550, H8 1.088, C13 1.543
C19: C1 1.385, N10 1.335, H18 1.082
C20: C1 1.391, C5 1.491, N16 1.341

Aromatic bonds: C1:C19, C1:C20, C7:N10, C7:N16, N10:C19, N16:C20

SMILES: Brc1nccc(C2CCC2)n1

Atoms in the order of the SMILES: Br14, C7, N10, C19, C1, C20, C5, C17, C13, C11, N16

Positions:
H1 1.833 -3.761 -0.590
H2 2.662 -2.182 -0.783
C3 1.225 0.179 -1.516
C4 0.486 -0.549 -0.390
O5 -1.706 2.027 -1.594
O6 -0.412 -2.660 -1.038
H7 2.028 -2.648 0.788
H8 1.003 -0.292 0.534
O9 2.353 -0.015 -1.886
H10 -1.605 -0.721 -0.844
C11 1.854 -2.719 -0.287
H12 0.642 1.756 -2.765
O13 -1.488 0.378 0.825
C14 -0.926 0.022 -0.428
O15 0.065 1.986 0.991
C16 -0.911 1.439 1.435
C17 0.548 -2.063 -0.613
H18 -1.807 0.932 3.299
N19 0.355 1.104 -2.052
C20 -1.644 1.811 2.682
H21 -1.078 2.560 3.223
H22 -2.619 2.210 2.407
C23 -0.859 1.202 -1.397

Bonds of each atom but hydrogen, with their lengths:
C3: C4 1.531, O9 1.203, N19 1.378
C4: C3 1.531, H8 1.090, C14 1.524, C17 1.532
O5: C23 1.199
O6: C17 1.208
O9: C3 1.203
C11: H1 1.085, H2 1.090, H7 1.091, C17 1.497
O13: C14 1.419, C16 1.353
C14: C4 1.524, H10 1.089, O13 1.419, C23 1.528
O15: C16 1.204
C16: O13 1.353, O15 1.204, C20 1.494
C17: C4 1.532, O6 1.208, C11 1.497
N19: C3 1.378, H12 1.008, C23 1.383
C20: C16 1.494, H18 1.086, H21 1.084, H22 1.089
C23: O5 1.199, C14 1.528, N19 1.383

Double bonds: C3=O9, O5=C23, O6=C17, O15=C16

SMILES: CC(=O)O[C@H]1C(=O)NC(=O)[C@@H]1C(C)=O

Atoms in the order of the SMILES: C20, C16, O15, O13, C14, C23, O5, N19, C3, O9, C4, C17, C11, O6